Distorted molecules, calculated positions (Å), displacements from the relaxed shape (Å), forces (eV/Å, ±0.009) and work on the way back, half of force times distance (eV). Atoms in the order of the SMILES, hydrogens last

COC(=O)CC(=N)OCC#N

atom	x (Å)	y (Å)	z (Å)	dx (Å)	dy (Å)	dz (Å)	Fx (eV/Å)	Fy (eV/Å)	Fz (eV/Å)	work (eV)
C1	3.643	-1.258	0.830	0.004	-0.003	-0.007	-0.485	-1.012	0.375	0.001
O2	2.661	-0.268	0.561	-0.001	-0.013	0.045	0.063	0.942	-0.373	0.015
C3	1.434	-0.682	0.391	0.014	0.037	0.041	-1.618	-5.240	-0.421	0.117
O4	1.113	-1.923	0.474	-0.013	-0.039	0.015	1.150	4.133	-0.086	0.089
C5	0.476	0.390	0.009	-0.018	-0.031	-0.008	1.244	1.782	0.984	0.043
C6	-0.938	0.061	-0.210	0.015	-0.007	-0.028	-0.427	0.919	0.257	0.010
N7	-1.528	-1.029	-0.130	0.024	0.010	-0.009	-0.640	-1.194	0.012	0.014
O8	-1.616	1.243	-0.477	0.013	0.031	-0.007	-0.024	-0.919	-0.109	0.014
C9	-3.018	1.023	-0.693	0.003	0.006	-0.013	0.096	-0.136	1.180	0.008
C10	-3.608	2.329	-0.996	-0.005	0.004	-0.015	0.399	-0.974	0.224	0.005
N11	-4.095	3.342	-1.226	0.001	0.000	-0.005	-0.391	0.809	-0.198	0.000
H12	3.710	-2.013	0.033	0.019	-0.017	-0.011	-0.225	0.367	0.255	0.007
H13	4.563	-0.729	0.920	-0.014	-0.007	-0.009	0.543	0.318	0.113	0.005
H14	3.354	-1.739	1.770	-0.025	0.007	-0.001	0.355	-0.105	-0.243	0.005
H15	0.575	1.164	0.814	0.003	-0.005	0.008	-0.352	-0.500	-0.504	0.001
H16	0.846	0.942	-0.853	-0.020	0.030	0.030	0.198	-0.165	-0.194	0.007
H17	-0.892	-1.801	0.111	-0.005	-0.027	0.008	-0.126	0.563	-0.181	0.008
H18	-3.473	0.581	0.234	0.015	-0.012	0.026	0.301	0.477	-0.846	0.012
H19	-3.174	0.314	-1.493	0.019	-0.016	0.014	-0.063	-0.064	-0.245	0.002

Sum of the work: 0.361 eV. Energy above the relaxed shape: 0.378 eV

N[C@@H](C(=O)NCc1ccccc1)C(F)(F)F

atom	x (Å)	y (Å)	z (Å)	dx (Å)	dy (Å)	dz (Å)	Fx (eV/Å)	Fy (eV/Å)	Fz (eV/Å)	work (eV)
N1	2.111	-0.752	2.116	0.055	-0.012	0.057	-4.120	1.800	-4.384	0.249
C2	2.684	-0.583	0.761	0.000	0.000	0.000	0.326	-0.296	0.869	0.000
C3	1.652	-0.646	-0.375	0.000	0.000	0.000	-0.172	-0.041	0.181	0.000
O4	1.873	-0.168	-1.473	0.000	0.000	0.000	0.044	-0.026	0.114	0.000
N5	0.530	-1.314	-0.041	0.000	0.000	0.000	0.085	0.038	0.061	0.000
C6	-0.576	-1.458	-0.970	0.000	0.000	0.000	-0.049	-0.007	0.004	0.000
C7	-1.622	-0.386	-0.795	0.000	0.000	0.000	0.029	-0.012	-0.003	0.000
C8	-2.867	-0.688	-0.253	0.000	0.000	0.000	-0.048	0.010	0.010	0.000
C9	-3.822	0.310	-0.073	0.000	0.000	0.000	0.039	-0.012	-0.013	0.000
C10	-3.531	1.620	-0.434	0.000	0.000	0.000	-0.009	-0.021	0.004	0.000
C11	-2.287	1.928	-0.978	0.000	0.000	0.000	0.015	-0.010	0.003	0.000
C12	-1.336	0.932	-1.159	0.000	0.000	0.000	0.007	0.032	-0.014	0.000
C13	3.518	0.691	0.667	0.000	0.000	0.000	-0.001	-0.017	0.060	0.000
F14	4.269	0.753	-0.420	0.000	0.000	0.000	0.005	0.012	-0.017	0.000
F15	4.350	0.755	1.725	0.000	0.000	0.000	0.001	0.006	-0.043	0.000
F16	2.746	1.781	0.718	0.000	0.000	0.000	-0.006	0.009	-0.015	0.000
H17	2.752	-0.899	2.773	0.000	0.000	0.000	3.196	-0.516	3.061	0.000
H18	1.555	0.104	2.310	0.000	0.000	0.000	0.655	-0.970	0.215	0.000
H19	3.378	-1.411	0.604	0.000	0.000	0.000	0.036	0.028	-0.110	0.000
H20	0.435	-1.584	0.924	0.000	0.000	0.000	-0.009	-0.015	0.004	0.000
H21	-1.020	-2.441	-0.824	0.000	0.000	0.000	-0.003	-0.003	-0.007	0.000
H22	-0.152	-1.415	-1.971	0.000	0.000	0.000	0.009	0.001	0.005	0.000
H23	-3.095	-1.708	0.026	0.000	0.000	0.000	0.001	-0.003	0.001	0.000
H24	-4.786	0.063	0.347	0.000	0.000	0.000	-0.013	0.001	0.006	0.000
H25	-4.271	2.396	-0.297	0.000	0.000	0.000	-0.004	0.009	0.001	0.000
H26	-2.061	2.945	-1.265	0.000	0.000	0.000	0.005	0.004	-0.003	0.000
H27	-0.369	1.165	-1.585	0.000	0.000	0.000	-0.015	-0.005	0.008	0.000

Sum of the work: 0.249 eV. Energy above the relaxed shape: 0.231 eV

CC(=O)OC(O)(O)CC1CC1

atom	x (Å)	y (Å)	z (Å)	dx (Å)	dy (Å)	dz (Å)	Fx (eV/Å)	Fy (eV/Å)	Fz (eV/Å)	work (eV)
C1	-2.080	1.400	-1.607	0.000	0.069	-0.008	-0.309	-5.372	0.003	0.185
C2	-0.733	1.403	-1.139	-0.003	-0.015	-0.180	7.677	1.206	4.414	0.418
O3	0.453	1.740	-1.508	0.161	0.027	0.035	-6.336	-1.584	0.058	0.530
O4	-0.774	0.995	0.366	0.018	-0.136	0.022	-4.529	1.691	-5.526	0.217
C5	0.300	0.992	1.070	-0.163	-0.072	-0.031	7.948	2.081	0.230	0.726
O6	1.191	2.274	1.109	0.042	0.022	0.153	-0.542	-1.015	-5.661	0.456
O7	0.051	1.015	2.338	-0.037	0.085	-0.069	-1.301	-4.063	4.181	0.293
C8	1.319	-0.168	0.583	0.056	-0.007	-0.110	-3.397	-1.387	9.056	0.588
C9	0.304	-1.570	0.860	-0.171	-0.130	0.120	8.518	5.931	-13.447	1.921
C10	0.972	-2.545	-0.029	-0.037	0.097	-0.047	-2.310	-3.658	1.850	0.178
C11	-0.253	-1.832	-0.673	-0.042	0.100	-0.170	-0.790	-6.310	13.380	1.436
H12	-2.476	0.276	-1.408	-0.009	-0.044	0.074	1.084	2.180	-0.224	0.061
H13	-2.786	1.922	-1.087	-0.019	-0.086	0.009	-1.277	1.984	1.325	0.067
H14	-2.117	1.433	-2.629	-0.116	-0.152	0.021	-0.220	0.858	-2.523	0.079
H15	1.419	2.281	0.073	0.121	-0.084	0.066	-0.302	0.741	3.358	-0.061
H16	-0.250	1.785	2.790	0.019	0.006	0.102	-0.124	1.088	-0.705	0.034
H17	1.510	0.021	-0.378	-0.144	0.020	-0.067	1.117	0.075	-3.571	-0.040
H18	2.201	-0.233	1.388	0.092	-0.037	0.008	-1.741	0.415	-2.268	0.097
H19	-0.013	-1.637	1.725	0.021	-0.007	0.051	-3.843	-1.002	7.811	-0.162
H20	1.918	-2.505	-0.527	-0.011	0.017	0.009	0.498	0.684	0.311	-0.004
H21	0.789	-3.596	0.452	-0.088	0.015	-0.023	0.352	1.426	-1.702	-0.015
H22	-1.049	-2.439	-0.270	0.118	-0.019	0.129	-1.037	-0.225	-1.948	0.185
H23	-0.129	-1.545	-1.533	-0.039	-0.200	-0.130	0.865	4.254	-8.401	-0.104

Sum of the work: 7.084 eV. Energy above the relaxed shape: 7.559 eV